## Bond dissociation enthalpies, calculated (gas phase, 298.15 K, some bonds left out, ±0.5 kcal/mol)

### Cc1cc(C2CC2)[nH]n1

| bond | radicals formed | bond dissociation enthalpy (kcal/mol) |
| --- | --- | --- |
| C-H | [CH2]c1cc(C2CC2)[nH]n1 + hydrogen atom, [H] | 91.6 |
| C-H | Cc1cc([C]2CC2)[nH]n1 + hydrogen atom, [H] | 97.8 |
| N-H | CC1=N[N]C(C2CC2)=C1 + hydrogen atom, [H] | 100.1 |
| C-H | Cc1cc(C2[CH]C2)[nH]n1 + hydrogen atom, [H] | 108.3 |
| C-C | methyl radical, [CH3] + [c]1cc(C2CC2)[nH]n1 | 108.8 |
| C-C | Cc1c[c][nH]n1 + [CH]1CC1 | 119.3 |
| C-H | Cc1[c]c(C2CC2)[nH]n1 + hydrogen atom, [H] | 119.8 |

### CN(C)COC(=O)c1cccc(Br)c1

| bond | radicals formed | bond dissociation enthalpy (kcal/mol) |
| --- | --- | --- |
| C-Br | CN(C)COC(=O)c1c[c]ccc1 + bromine atom, [Br] | 82.0 |
| C-N | methyl radical, [CH3] + C[N]COC(=O)c1cccc(Br)c1 | 82.1 |
| C-N | C[N]C + [CH2]OC(=O)c1cccc(Br)c1 | 84.1 |
| C-O | [CH2]N(C)C + [O]C(=O)c1cccc(Br)c1 | 86.6 |
| C-H | [CH2]N(C)COC(=O)c1cccc(Br)c1 + hydrogen atom, [H] | 93.8 |
| C-H | CN(C)[CH]OC(=O)c1cccc(Br)c1 + hydrogen atom, [H] | 96.0 |
| C-O | CN(C)C[O] + O=[C]c1cccc(Br)c1 | 101.0 |
| C-C | CN(C)CO[C]=O + Brc1c[c]ccc1 | 105.6 |
| C-H | CN(C)COC(=O)c1c[c]cc(Br)c1 + hydrogen atom, [H] | 113.0 |
| C-H | CN(C)COC(=O)c1cc[c]c(Br)c1 + hydrogen atom, [H] | 114.1 |
| C-H | CN(C)COC(=O)c1[c]ccc(Br)c1 + hydrogen atom, [H] | 114.5 |
| C-H | CN(C)COC(=O)c1[c]c(Br)ccc1 + hydrogen atom, [H] | 115.0 |

### COC(O)(Cc1ccncc1)OC(C)=O

| bond | radicals formed | bond dissociation enthalpy (kcal/mol) |
| --- | --- | --- |
| C-C | CO[C](O)OC(C)=O + [CH2]c1ccncc1 | 78.7 |
| C-O | methyl radical, [CH3] + CC(=O)OC([O])(O)Cc1ccncc1 | 86.5 |
| C-H | COC(O)([CH]c1ccncc1)OC(C)=O + hydrogen atom, [H] | 91.0 |
| C-O | methoxy radical, C[O] + CC(=O)O[C](O)Cc1ccncc1 | 91.3 |
| C-C | COC(O)(Cc1ccncc1)O[C]=O + methyl radical, [CH3] | 93.5 |
| C-O | CO[C](O)Cc1ccncc1 + CC([O])=O | 93.8 |
| C-H | [CH2]OC(O)(Cc1ccncc1)OC(C)=O + hydrogen atom, [H] | 96.9 |
| C-H | [CH2]C(=O)OC(O)(Cc1ccncc1)OC + hydrogen atom, [H] | 97.4 |
| C-O | COC([O])(O)Cc1ccncc1 + acetyl radical, C[C]=O | 101.3 |
| C-O | CO[C](Cc1ccncc1)OC(C)=O + hydroxyl radical, [OH] | 103.5 |
| C-C | [CH2]C(O)(OC)OC(C)=O + [c]1ccncc1 | 103.6 |
| C-H | COC(O)(Cc1c[c]ncc1)OC(C)=O + hydrogen atom, [H] | 105.1 |
| C-H | COC(O)(Cc1[c]cncc1)OC(C)=O + hydrogen atom, [H] | 111.2 |
| O-H | COC([O])(Cc1ccncc1)OC(C)=O + hydrogen atom, [H] | 111.3 |

### CC(C)c1ccc2nc(C(C)(C)C)[nH]c2c1

| bond | radicals formed | bond dissociation enthalpy (kcal/mol) |
| --- | --- | --- |
| C-C | C[C](C)c1nc2ccc(C(C)C)cc2[nH]1 + methyl radical, [CH3] | 75.3 |
| C-C | methyl radical, [CH3] + C[CH]c1ccc2nc(C(C)(C)C)[nH]c2c1 | 76.0 |
| C-H | C[C](C)c1ccc2nc(C(C)(C)C)[nH]c2c1 + hydrogen atom, [H] | 86.9 |
| N-H | CC(C)c1ccc2c(c1)[N]C(C(C)(C)C)=N2 + hydrogen atom, [H] | 97.5 |
| C-C | isopropyl radical, C[CH]C + CC(C)(C)c1nc2cc[c]cc2[nH]1 | 100.8 |
| C-H | [CH2]C(C)c1ccc2nc(C(C)(C)C)[nH]c2c1 + hydrogen atom, [H] | 101.5 |
| C-H | [CH2]C(C)(C)c1nc2ccc(C(C)C)cc2[nH]1 + hydrogen atom, [H] | 101.8 |
| C-C | CC(C)c1ccc2n[c][nH]c2c1 + tert-butyl radical, C[C](C)C | 106.1 |
| C-H | CC(C)c1[c]cc2nc(C(C)(C)C)[nH]c2c1 + hydrogen atom, [H] | 112.2 |
| C-H | CC(C)c1[c]c2[nH]c(C(C)(C)C)nc2cc1 + hydrogen atom, [H] | 112.8 |
| C-H | CC(C)c1c[c]c2nc(C(C)(C)C)[nH]c2c1 + hydrogen atom, [H] | 114.1 |

### COS(=O)(=O)OCS(C)=O

| bond | radicals formed | bond dissociation enthalpy (kcal/mol) |
| --- | --- | --- |
| C-S | [CH2]OS(=O)(=O)OC + C[S]=O | 52.8 |
| C-S | COS(=O)(=O)OC[S]=O + methyl radical, [CH3] | 56.7 |
| O-S | methoxy radical, C[O] + CS(=O)CO[S](=O)=O | 84.0 |
| C-O | COS([O])(=O)=O + [CH2]S(C)=O | 86.3 |
| C-H | COS(=O)(=O)O[CH]S(C)=O + hydrogen atom, [H] | 98.5 |
| C-H | [CH2]S(=O)COS(=O)(=O)OC + hydrogen atom, [H] | 102.7 |
| C-H | [CH2]OS(=O)(=O)OCS(C)=O + hydrogen atom, [H] | 103.4 |

### O=C(C=CC[N+](=O)[O-])CCl

| bond | radicals formed | bond dissociation enthalpy (kcal/mol) |
| --- | --- | --- |
| C-N | [CH2]C=CC(=O)CCl + O=[N+][O-] | 41.0 |
| C-Cl | [CH2]C(=O)C=CC[N+](=O)[O-] + chlorine atom, [Cl] | 75.0 |
| C-C | O=[C]C=CC[N+](=O)[O-] + [CH2]Cl | 80.2 |
| C-H | O=C(C=C[CH][N+](=O)[O-])CCl + hydrogen atom, [H] | 82.9 |
| C-H | O=C([CH]Cl)C=CC[N+](=O)[O-] + hydrogen atom, [H] | 89.2 |
| C-C | O=[C]CCl + [CH]=CC[N+](=O)[O-] | 95.5 |
| C-C | [CH]=CC(=O)CCl + [CH2][N+](=O)[O-] | 100.2 |
| C-H | O=C([C]=CC[N+](=O)[O-])CCl + hydrogen atom, [H] | 109.7 |
| C-H | O=C(C=[C]C[N+](=O)[O-])CCl + hydrogen atom, [H] | 110.2 |

### CC(C)(C)CCCS(C)(=O)=O

| bond | radicals formed | bond dissociation enthalpy (kcal/mol) |
| --- | --- | --- |
| C-S | CC(C)(C)CCC[S](=O)=O + methyl radical, [CH3] | 71.3 |
| C-S | [CH2]CCC(C)(C)C + C[S](=O)=O | 72.7 |
| C-C | tert-butyl radical, C[C](C)C + [CH2]CCS(C)(=O)=O | 86.5 |
| C-C | methyl radical, [CH3] + C[C](C)CCCS(C)(=O)=O | 86.7 |
| C-C | [CH2]C(C)(C)C + [CH2]CS(C)(=O)=O | 88.5 |
| C-C | [CH2]CC(C)(C)C + [CH2]S(C)(=O)=O | 92.3 |
| C-H | CC(C)(C)C[CH]CS(C)(=O)=O + hydrogen atom, [H] | 97.2 |
| C-H | CC(C)(C)[CH]CCS(C)(=O)=O + hydrogen atom, [H] | 99.8 |
| C-H | CC(C)(C)CC[CH]S(C)(=O)=O + hydrogen atom, [H] | 100.3 |
| C-H | [CH2]C(C)(C)CCCS(C)(=O)=O + hydrogen atom, [H] | 102.0 |
| C-H | [CH2]S(=O)(=O)CCCC(C)(C)C + hydrogen atom, [H] | 104.4 |

### CC(C)(CN)CN

| bond | radicals formed | bond dissociation enthalpy (kcal/mol) |
| --- | --- | --- |
| C-C | C[C](C)CN + [CH2]N | 80.7 |
| C-N | [CH2]C(C)(C)CN + amino radical, [NH2] | 86.5 |
| C-C | methyl radical, [CH3] + C[C](CN)CN | 88.3 |
| C-H | CC(C)([CH]N)CN + hydrogen atom, [H] | 92.9 |
| N-H | CC(C)(C[NH])CN + hydrogen atom, [H] | 99.1 |
| C-H | [CH2]C(C)(CN)CN + hydrogen atom, [H] | 101.7 |